Geometry and vibrations (computed, isolated molecules, Å, at the energy minimum)

CN[C@@H]1c2cncc(OC(F)(F)F)c2C[C@@H]1C(F)F, C11H11F5N2O:

30
CN[C@@H]1c2cncc(OC(F)(F)F)c2C[C@@H]1C(F)F
C -1.7930 -2.2765 -1.1447
N -0.5316 -2.1350 -0.4257
C -0.6321 -1.2775 0.7574
C -1.0121 0.1303 0.3615
C -2.2597 0.6860 0.1282
N -2.4248 1.9662 -0.2258
C -1.3338 2.7198 -0.3572
C -0.0486 2.2375 -0.1371
O 1.0343 3.1167 -0.2078
C 1.6431 3.1999 -1.4096
F 2.6345 4.0606 -1.2993
F 0.8180 3.6175 -2.3676
F 2.1397 2.0263 -1.8061
C 0.1259 0.9227 0.2413
C 1.3602 0.1548 0.6053
C 0.7679 -1.0432 1.3704
C 1.6735 -2.2415 1.3374
F 2.8032 -1.9796 2.0451
F 1.0651 -3.3077 1.9362
H -1.6759 -3.0378 -1.9121
H -2.6322 -2.5598 -0.4965
H -2.0439 -1.3413 -1.6391
H -0.2538 -3.0566 -0.1102
H -1.3289 -1.6862 1.4996
H -3.1649 0.1019 0.2371
H -1.4751 3.7561 -0.6350
H 2.0629 0.7335 1.2003
H 1.8764 -0.1723 -0.2994
H 0.6378 -0.7704 2.4194
H 1.9680 -2.5445 0.3340

Vibrational wavenumbers, cm⁻¹: 31, 43, 53, 67, 83, 105, 124, 141, 157, 189, 221, 265, 272, 303, 307, 345, 386, 391, 431, 481, 515, 547, 552, 564, 598, 613, 638, 646, 702, 722, 734, 786, 844, 867, 887, 909, 928, 955, 976, 1010, 1047, 1084, 1105, 1113, 1146, 1158, 1165, 1177, 1186, 1198, 1208, 1217, 1253, 1260, 1263, 1285, 1310, 1310, 1321, 1327, 1360, 1368, 1411, 1449, 1455, 1461, 1482, 1498, 1509, 1512, 1529, 1625, 1655, 2976, 2991, 3057, 3069, 3097, 3111, 3124, 3139, 3174, 3188, 3511
Zero-point energy: 139.1 kcal/mol
Entropy at 298.15 K (vibrations below 60 cm^-1 counted as 60): 551.3 J/(mol K)
Rotational constants (GHz): 0.555, 0.245, 0.194

CN[C@@H]1c2cncc(OC(F)(F)F)c2C[C@H]1C(F)F, C11H11F5N2O:

30
CN[C@@H]1c2cncc(OC(F)(F)F)c2C[C@H]1C(F)F
C -1.3150 1.0965 3.3828
N -0.7543 1.3303 2.0581
C -0.0603 0.1612 1.5243
C 0.7955 0.5751 0.3558
C 2.0441 1.1747 0.3443
N 2.6588 1.5340 -0.7887
C 2.0293 1.2941 -1.9392
C 0.7812 0.6837 -2.0081
O 0.1557 0.5082 -3.2444
C 0.5029 -0.6050 -3.9248
F 1.7897 -0.6097 -4.2693
F 0.2857 -1.7164 -3.2176
F -0.2275 -0.6516 -5.0197
C 0.1403 0.3170 -0.8429
C -1.1904 -0.3328 -0.6020
C -1.0799 -0.7960 0.8650
C -0.5967 -2.2233 0.9307
F -0.4901 -2.6177 2.2292
F -1.5026 -3.0497 0.3429
H -0.5716 0.7571 4.1136
H -2.0938 0.3379 3.3245
H -1.7723 2.0142 3.7442
H -0.1064 2.1060 2.0970
H 0.5215 -0.3533 2.3002
H 2.5809 1.3763 1.2635
H 2.5310 1.5914 -2.8503
H -1.3987 -1.1527 -1.2863
H -1.9869 0.4027 -0.7124
H -2.0386 -0.7615 1.3799
H 0.3685 -2.3906 0.4496

Vibrational wavenumbers, cm⁻¹: 31, 40, 42, 63, 75, 98, 109, 125, 166, 212, 218, 264, 266, 289, 324, 345, 369, 418, 472, 475, 504, 534, 548, 563, 586, 608, 637, 652, 684, 721, 764, 785, 836, 846, 894, 904, 927, 960, 973, 1002, 1049, 1059, 1097, 1113, 1139, 1148, 1158, 1166, 1188, 1195, 1211, 1232, 1240, 1254, 1260, 1284, 1296, 1304, 1311, 1339, 1357, 1380, 1392, 1448, 1456, 1463, 1482, 1487, 1504, 1511, 1525, 1625, 1654, 2985, 2988, 3073, 3078, 3089, 3108, 3128, 3134, 3167, 3192, 3530
Zero-point energy: 138.8 kcal/mol
Entropy at 298.15 K (vibrations below 60 cm^-1 counted as 60): 553.6 J/(mol K)
Rotational constants (GHz): 0.569, 0.254, 0.202

CN[C@@H]1c2ncsc2C[C@@H]1CCC[C@@H]1CCCc2nnccc2C1, C19H26N4S:

50
CN[C@@H]1c2ncsc2C[C@@H]1CCC[C@@H]1CCCc2nnccc2C1
C 0.0141 -3.8285 -1.2223
N -0.2912 -3.7759 0.1973
C 0.8781 -3.5084 1.0091
C 0.6563 -3.8254 2.4535
N 0.0235 -4.8828 3.0442
C 0.1273 -4.7575 4.3380
S 1.0040 -3.3676 4.8944
C 1.2375 -2.9083 3.2661
C 1.9308 -1.8273 2.4993
C 1.2978 -2.0027 1.0840
C 0.1073 -1.0661 0.9053
C 0.5046 0.3981 0.7643
C -0.7010 1.2778 0.4593
C -0.3925 2.7726 0.3974
C -1.6682 3.6119 0.2864
C -2.5043 3.4263 -0.9769
C -1.8011 3.8500 -2.2692
C -0.7951 2.8565 -2.7720
N -1.0796 2.3114 -3.9560
N -0.2599 1.4147 -4.5068
C 0.8529 1.0858 -3.8641
C 1.2083 1.6158 -2.6260
C 0.3593 2.5275 -2.0367
C 0.6429 3.1231 -0.6888
H -0.8761 -4.1161 -1.7767
H 0.8242 -4.5284 -1.4668
H 0.3154 -2.8391 -1.5690
H -0.6957 -4.6515 0.5025
H 1.7462 -4.0878 0.6481
H -0.2969 -5.4517 5.0463
H 1.7609 -0.8283 2.8983
H 3.0099 -1.9946 2.4806
H 2.0387 -1.7784 0.3132
H -0.4544 -1.3657 0.0202
H -0.5810 -1.1902 1.7466
H 1.2414 0.4851 -0.0393
H 0.9933 0.7618 1.6733
H -1.1475 0.9477 -0.4827
H -1.4605 1.1155 1.2302
H 0.0723 3.0480 1.3501
H -1.3957 4.6691 0.3646
H -2.2938 3.3890 1.1543
H -3.4067 4.0304 -0.8709
H -2.8388 2.3911 -1.0704
H -1.3108 4.8155 -2.1077
H -2.5303 3.9817 -3.0659
H 1.4787 0.3623 -4.3685
H 2.1288 1.3144 -2.1435
H 1.6304 2.7867 -0.3702
H 0.6958 4.2121 -0.7769

Vibrational wavenumbers, cm⁻¹: 9, 17, 32, 49, 68, 95, 99, 104, 136, 144, 166, 187, 192, 201, 220, 264, 278, 286, 301, 318, 339, 362, 384, 420, 423, 437, 452, 485, 497, 510, 518, 578, 588, 618, 646, 659, 666, 730, 737, 745, 774, 791, 798, 805, 817, 827, 841, 852, 858, 880, 890, 906, 922, 944, 972, 978, 987, 997, 1014, 1027, 1049, 1061, 1068, 1081, 1086, 1100, 1114, 1119, 1135, 1148, 1151, 1174, 1176, 1200, 1203, 1206, 1217, 1235, 1239, 1242, 1260, 1264, 1268, 1277, 1286, 1304, 1318, 1328, 1333, 1340, 1349, 1356, 1366, 1373, 1388, 1394, 1399, 1405, 1415, 1418, 1418, 1439, 1460, 1471, 1481, 1484, 1484, 1489, 1491, 1498, 1500, 1501, 1502, 1507, 1527, 1578, 1599, 1629, 2897, 2968, 3004, 3012, 3017, 3020, 3020, 3029, 3030, 3038, 3038, 3048, 3052, 3060, 3066, 3068, 3080, 3083, 3094, 3098, 3111, 3126, 3176, 3194, 3229, 3531
Zero-point energy: 269.9 kcal/mol
Entropy at 298.15 K (vibrations below 60 cm^-1 counted as 60): 640.0 J/(mol K)
Rotational constants (GHz): 0.431, 0.098, 0.088